Geometry (computed, isolated molecules, Å, at the energy minimum)

22
C9H11NO
H 0.0926 3.3727 -0.3881
H -0.7758 -1.1571 -0.4621
H -2.0803 2.4587 -3.1551
H 1.1848 -4.0926 2.6437
H 0.0746 -3.2694 0.5112
H 2.2699 -4.2843 1.2865
H 1.6608 -0.8245 1.4443
H 0.8404 1.2561 0.5012
H -1.5942 1.0058 -1.4178
C 0.0666 0.7264 -0.0461
C 0.8965 -1.3783 0.9085
C -2.4731 3.1610 -2.4182
H -3.1879 2.6476 -1.7733
C 0.8349 -2.7092 1.0431
O -1.4225 3.7243 -1.6536
C 2.7671 -2.7469 2.5926
C 1.7550 -3.5387 1.8955
C -0.6815 2.8557 -0.9389
C -0.8197 1.5205 -0.8661
C -0.0080 -0.6127 0.0781
N 3.5594 -2.1043 3.1358
H -2.9597 3.9891 -2.9212
SMILES: CO/C=C/C=C/C=C/CC#N

22
C9H11NO
H -1.5041 -1.1979 2.2184
C -1.4598 2.1146 -0.8844
H -2.4489 2.4303 -0.5737
H 0.1620 2.4864 -2.2329
C -1.4771 0.3241 0.7945
C -0.9267 -0.7336 1.4271
C -0.8176 2.8982 -1.9931
H 3.7024 -3.2374 0.8047
H -2.4605 0.6510 1.1091
C 2.8326 -2.5919 0.7599
H -0.6720 3.9393 -1.6987
C -1.6336 2.8966 -3.2117
H 2.3752 -2.6550 -0.2286
N -2.2900 2.8933 -4.1631
H 0.1655 -2.8180 2.6527
C -0.8678 1.0730 -0.2853
H 0.9899 -0.9106 0.3832
H 3.1267 -1.5603 0.9591
C 0.7799 -2.3891 1.8726
C 0.3659 -1.3268 1.1597
O 1.9407 -3.0598 1.7557
H 0.1174 0.7739 -0.6253
SMILES: CO/C=C/C=C\C=C\CC#N

35
C13H22
C -0.6917 1.3452 0.4293
H -1.5771 1.2647 -2.8025
H 1.9114 1.0366 0.7829
C 0.0616 0.0102 0.3077
C -0.8895 1.5012 1.9271
H 1.6257 -1.5135 -2.3899
H -0.0270 -2.9726 -1.4233
H -0.3439 -3.3719 0.9312
C -0.6615 -1.2372 0.8429
H -1.1088 2.5285 2.2150
C 1.3734 -1.3648 -1.3374
C 0.4105 1.0015 -1.9909
H -0.8644 2.7457 -2.2010
C 1.2207 0.3402 1.2630
H 0.0629 2.1060 0.1902
C 0.4949 1.0257 2.4595
H -0.9088 -1.1425 1.9016
H -2.3777 2.3790 -0.4645
H -1.6056 -1.3688 0.3062
C -1.7439 1.5101 -0.6458
H -0.6115 -0.7486 -1.5364
H 0.7050 0.7804 -3.0184
C 0.3186 -0.2821 -1.1798
H -2.4036 0.6398 -0.6803
H 2.2956 -1.0880 -0.8196
H 0.3774 0.3272 3.2869
H 1.8024 -0.5205 1.5857
H 1.0769 1.8652 2.8366
H -1.6987 0.8741 2.3022
C 0.7826 -2.6553 -0.7596
C -0.9814 1.6818 -1.9890
C 0.2233 -2.4804 0.6568
H 1.1751 1.6689 -1.5864
H 1.0562 -2.4269 1.3604
H 1.5209 -3.4592 -0.7605
SMILES: C1CC[C@]23CCC[C@@H]2CCC[C@H]3C1

35
C13H22
H -2.0950 -1.8862 0.3500
H 3.2735 -0.7442 1.3696
H 0.4162 3.4876 0.7763
H -2.4752 0.5875 -0.3394
C 2.2367 -0.4077 1.4199
H -1.4875 -3.0602 -1.7100
C 2.0691 0.9325 0.7016
C -1.6755 0.9794 0.2867
C 1.3153 -1.4845 0.8465
C -0.7948 -2.3236 -1.2995
C -0.0622 0.0923 -1.4183
H 2.6767 1.6992 1.1874
H -1.9237 3.1163 0.6842
H 0.2105 -2.7173 -1.4666
H -1.7086 2.7421 -1.0095
C 0.6033 1.3141 0.7394
H 0.3125 1.3274 1.7998
H -1.9867 0.8522 1.3267
H -1.9935 -0.6834 -1.9927
H 0.9832 -0.1729 -1.5894
H 2.0029 -0.2636 2.4791
H 1.6546 -1.7346 -0.1608
H -0.2290 1.0349 -1.9432
C -0.9466 -0.9945 -2.0310
C -1.3823 2.4715 -0.0060
H 0.6236 2.8061 -0.8268
C -1.0455 -2.1538 0.1969
H -0.6987 -1.1145 -3.0870
C 0.1507 2.6421 0.1427
H 1.4069 -2.4007 1.4354
C -0.1629 -1.0666 0.8125
C -0.3252 0.2751 0.0873
H -0.8823 -3.1003 0.7179
H 2.4214 0.8589 -0.3306
H -0.4818 -0.9109 1.8508
SMILES: C1CC[C@]23CCC[C@@H]2CCC[C@@H]3C1

19
C5H11NO2
C 0.4928 1.1195 -1.4142
H 1.0045 -2.6183 -0.1941
O 0.8768 2.3996 -0.9251
O -0.2710 2.7786 -0.1141
H 1.4204 0.5998 -1.6418
C -0.2950 -1.1411 1.5075
C -0.4153 1.6281 0.6974
H -1.3352 -1.4337 1.2939
H -0.5430 -2.1398 -0.9221
H 0.2248 -2.0042 1.9186
H -0.3037 -0.3607 2.2649
C 0.4607 -1.7869 -0.6383
H -1.3892 1.7110 1.1744
H -1.2874 0.1504 -0.6331
N 0.4009 -0.6871 0.3124
C -0.2904 0.4505 -0.2737
H 0.3841 1.5867 1.4399
H 0.9840 -1.4838 -1.5423
H -0.1188 1.2313 -2.3102
SMILES: CN(C)C1COOC1

31
C11H19N
H 1.8102 -1.3149 -1.0023
H -2.8934 -0.0354 0.6301
H 3.3719 -0.1217 2.0883
H 0.5719 0.8239 -1.6684
C -1.0119 0.5457 -0.2477
H 1.1204 2.4423 0.2673
C 1.1462 -0.7383 -0.3553
H -3.0959 -0.5778 -1.7824
C 0.0765 -0.0235 -1.1809
C 1.0513 1.5418 0.8789
H 0.2594 -1.3370 -2.8740
H -1.7311 -2.4864 -2.5166
H -1.5163 1.3533 -0.7890
C -0.3950 1.1085 1.0476
C -2.0615 -0.5118 0.1061
H 1.2824 1.7058 3.1180
H -1.0031 1.9274 1.4379
C -2.5621 -1.2688 -1.1097
C 1.9126 0.3323 0.4155
N -1.4171 -1.8870 -1.7659
H -1.0775 -0.1811 -2.9794
H -0.4221 0.3218 1.8085
H 2.7629 0.6851 -0.1711
H -1.6197 -1.2379 0.7927
C 1.8516 1.5520 2.2017
H 1.7037 -0.6385 2.3690
H 0.6785 -1.4512 0.3270
C -0.5348 -0.8584 -2.2991
C 2.3288 0.1141 1.8889
H 2.6748 2.2641 2.1734
H -3.2618 -2.0483 -0.8091
SMILES: C1C[C@H]2C[C@H]3CC[C@H]3C[C@H]2CN1